## Tautomeric equilibria (computed, gas phase, 298.15 K, from a machine-learned potential, ±0.5 kcal/mol)

tautomer A	tautomer B	ΔH (A to B) (kcal/mol)	ΔG (A to B) (kcal/mol)
C=CC(OCC=CCO)OC(C)=O	C=CC(OCC=CCO)OC(=C)O	29.0	29.6
O=[N+]([O-])COCC(F)(F)F	[O-][N+](O)=COCC(F)(F)F	14.1	13.9
O=C(NCCO)c1cccc(C2CC2)c1	OCCN=C(O)c1cccc(C2CC2)c1	12.4	12.6
NC(C=O)C(=O)OCC(=O)O	N=C(CO)C(=O)OCC(=O)O	4.0	4.3
NC(C=O)C(=O)OCC(=O)O	NC(C=O)C(=O)OC=C(O)O	24.2	24.5
NC(C=O)C(=O)OCC(=O)O	NC(=CO)C(=O)OCC(=O)O	-1.5	-1.3
CSCC(=O)c1cccc(C(C)(C)C)c1	CSC=C(O)c1cccc(C(C)(C)C)c1	6.6	6.5
CC(=O)CC(C)OC(=O)CCl	C=C(O)CC(C)OC(=O)CCl	10.8	12.4
CC(=O)CC(C)OC(=O)CCl	CC(O)=CC(C)OC(=O)CCl	9.6	10.4
CC(=O)CC(C)OC(=O)CCl	CC(O)=CC(C)OC(O)=CCl	30.6	32.0
CC(=O)CC(C)OC(=O)CCl	C=C(O)CC(C)OC(O)=CCl	33.9	35.2
C#CC(S)NC(=O)c1ccccc1	C#CC(S)N=C(O)c1ccccc1	13.2	13.5
CC(C)(C)c1ccccc1SCC=O	CC(C)(C)c1ccccc1SC=CO	3.1	3.6
Nc1cnc(O)cn1	N=C1C=NC(=O)CN1	20.4	19.8
Nc1cnc(O)cn1	Nc1c[nH]c(=O)cn1	5.3	4.9
Nc1cnc(O)cn1	NC1=NCC(=O)N=C1	17.8	17.1
Nc1cnc(O)cn1	N=c1cnc(O)c[nH]1	18.5	18.3
CCNC(=O)c1cccc(S)c1	CCN=C(O)C1=CC=CC(=S)C1	36.8	36.8
CCNC(=O)c1cccc(S)c1	CCNC(=O)C1=CC=CC(=S)C1	24.4	24.3
CCNC(=O)c1cccc(S)c1	CCN=C(O)c1cccc(S)c1	13.8	13.8
CS(=O)CC(=O)NCCC(=O)O	CS(=O)CC(O)=NCC=C(O)O	37.1	38.0
CS(=O)CC(=O)NCCC(=O)O	CS(=O)C=C(O)NCC=C(O)O	41.6	41.7
CS(=O)CC(=O)NCCC(=O)O	CS(=O)C=C(O)NCCC(=O)O	18.4	18.2
CS(=O)CC(=O)NCCC(=O)O	CS(=O)CC(O)=NCCC(=O)O	13.2	13.5
O=[N+]([O-])C1CCC2CCOCC2N1	[O-][N+](O)=C1CCC2CCOCC2N1	9.8	9.3